**Enthalpies of homolysis, calculated (isolated molecules, 298.15 K, ±0.5 kcal/mol)**

**ON=CC1NCCS1**

bond: radicals formed | enthalpy of homolysis (kcal/mol)
N-O: [OH] + [N]=CC1NCCS1 | 62.2
C-C: [CH]=NO + [CH]1NCCS1 | 87.7
O-H: [O]N=CC1NCCS1 + [H] | 84.3
C-H: ON=[C]C1NCCS1 + [H] | 105.6
C-H: ON=C[C]1NCCS1 + [H] | 74.3
N-H: ON=CC1[N]CCS1 + [H] | 95.6
C-H: ON=CC1N[CH]CS1 + [H] | 94.1
C-H: ON=CC1NC[CH]S1 + [H] | 92.1

**C=Cc1ccc2nc(OC)[nH]c2c1**

C-C: [CH]=C + COc1nc2cc[c]cc2[nH]1 | 116.3
C-O: C=Cc1ccc2n[c][nH]c2c1 + C[O] | 111.7
C-O: C=Cc1ccc2nc([O])[nH]c2c1 + [CH3] | 57.2
C-H: [CH]=Cc1ccc2nc(OC)[nH]c2c1 + [H] | 110.7
C-H: C=[C]c1ccc2nc(OC)[nH]c2c1 + [H] | 103.3
C-H: C=Cc1[c]cc2nc(OC)[nH]c2c1 + [H] | 112.5
C-H: C=Cc1c[c]c2nc(OC)[nH]c2c1 + [H] | 114.4
C-H: [CH2]Oc1nc2ccc(C=C)cc2[nH]1 + [H] | 99.7
N-H: C=Cc1ccc2c(c1)[N]C(OC)=N2 + [H] | 91.2
C-H: C=Cc1[c]c2[nH]c(OC)nc2cc1 + [H] | 113.2